Bonds broken and formed, computed (isolated molecules, 298.15 K, bond dissociation enthalpies in kJ/mol, ±1.8 kJ/mol)

NCCNCCl + [H][H] (hydrogen) → CNCCN + Cl (hydrogen chloride)
Broken: C-Cl in NCCNCCl 337.1, H-H in [H][H] (hydrogen) 435.4
Formed: C-H in CNCCN 383.2, Cl-H in Cl (hydrogen chloride) 431.1
ΔH = 772.5 - 814.3 = -41.8 kJ/mol